# Proton affinities, calculated (gas phase, 298.15 K, machine-learned potential, ±2 kJ/mol)

## N#Cc1ccc2cc(CO)oc2c1

ion formed: atom | proton affinity (kJ/mol)
[NH+]#Cc1ccc2cc(CO)oc2c1: N | 836
N#Cc1ccc2cc(C[OH2+])oc2c1: O | 762

## N#Cc1ccc2cc(Cc3ccccc3)oc2c1

[NH+]#Cc1ccc2cc(Cc3ccccc3)oc2c1: N | 843

## N#Cc1ccc2cc(Cl)oc2c1

[NH+]#Cc1ccc2cc(Cl)oc2c1: N | 823

## N#Cc1ccc2cc(F)oc2c1

[NH+]#Cc1ccc2cc(F)oc2c1: N | 821

## N#Cc1ccc2cc(N)oc2c1

[NH+]#Cc1ccc2cc(N)oc2c1: N | 862
N#Cc1ccc2cc([NH3+])oc2c1: N | 808